# Computed conformers of CNc1cc([N+](=O)[O-])c(OC(=O)c2cc(NC(C)=O)n[nH]2)nn1 (gas phase, atoms numbered as in the SMILES, hydrogens last, ±0.4 kJ/mol)

| conformer | shape | energy above the lowest (kJ/mol) |
| --- | --- | --- |
| 1 | C1-N2-C3-C4 172°; C4-C5-N6-O7 151°; C5-C9-O10-C11 -60°; C9-O10-C11-O12 -2°; O10-C11-C13-C14 0° | 0.00 |
| 2 | C1-N2-C3-C4 -12°; C4-C5-N6-O7 -27°; C5-C9-O10-C11 -60°; C9-O10-C11-O12 -2°; O10-C11-C13-C14 0° | 0.44 |
| 3 | C1-N2-C3-C4 173°; C4-C5-N6-O7 158°; C5-C9-O10-C11 89°; C9-O10-C11-O12 2°; O10-C11-C13-C14 1° | 1.99 |
| 4 | C1-N2-C3-C4 -173°; C4-C5-N6-O7 151°; C5-C9-O10-C11 -60°; C9-O10-C11-O12 -1°; O10-C11-C13-C14 -180° | 2.81 |
| 5 | C1-N2-C3-C4 15°; C4-C5-N6-O7 151°; C5-C9-O10-C11 -60°; C9-O10-C11-O12 -1°; O10-C11-C13-C14 179° | 3.02 |